**Computed geometry and vibrations of CCN1CCC(N)CC1, C7H16N2 (gas phase, Å, at the energy minimum)**

Harmonic vibrations (cm^-1): 72, 108, 201, 221, 237, 263, 286, 338, 369, 392, 457, 470, 505, 608, 782, 810, 824, 840, 883, 951, 957, 1001, 1016, 1057, 1065, 1104, 1125, 1136, 1159, 1180, 1186, 1209, 1243, 1280, 1305, 1315, 1339, 1346, 1374, 1377, 1393, 1399, 1419, 1430, 1439, 1476, 1492, 1495, 1502, 1502, 1510, 1522, 1657, 2895, 2902, 2921, 3014, 3024, 3032, 3047, 3064, 3075, 3075, 3095, 3100, 3122, 3130, 3483, 3569
Zero-point energy: 146.1 kcal/mol
Entropy at 298.15 K (vibrations below 60 cm^-1 counted as 60): 394.0 J/(mol K)
Rotational constants (GHz): 3.874, 0.915, 0.792

25
C7H16N2
C 2.875 1.356 0.684
C -0.148 -1.409 -0.849
H -0.950 1.455 1.597
N 0.538 0.527 0.490
H 3.047 0.646 1.492
H 0.168 -2.100 -0.062
H 3.452 2.257 0.887
H -0.001 -1.907 -1.810
H -2.262 -2.841 0.139
C -0.856 0.921 0.651
C -1.780 -0.284 0.636
C 0.714 -0.158 -0.783
H 0.453 0.515 -1.621
H -1.156 1.621 -0.150
H -2.407 -2.774 -1.475
C -1.623 -1.075 -0.650
H 1.762 -0.428 -0.899
N -2.516 -2.229 -0.628
H 1.105 2.232 1.498
H 3.257 0.926 -0.239
H -1.534 -0.930 1.484
C 1.399 1.698 0.593
H -1.944 -0.439 -1.481
H -2.817 0.034 0.748
H 1.224 2.385 -0.253